## Calculated geometry (gas phase, Å, at the energy minimum)

### CP(C)[C@@H]1CC=CCC1, C8H15P

Rotational constants (GHz): 2.620, 0.887, 0.719

24
C8H15P
C -2.43 -0.31 -1.36
P -1.81 0.39 0.22
C -2.30 -0.99 1.33
C -0.01 0.03 0.05
C 0.71 0.19 1.39
C 2.20 0.21 1.24
C 2.83 0.35 0.07
C 2.10 0.56 -1.22
C 0.64 0.94 -0.99
H -2.04 -1.31 -1.54
H -2.16 0.34 -2.19
H -3.52 -0.36 -1.32
H -3.39 -1.04 1.37
H -1.95 -0.81 2.34
H -1.91 -1.95 0.98
H 0.11 -1.01 -0.29
H 0.38 1.12 1.87
H 0.42 -0.62 2.07
H 2.79 0.09 2.15
H 3.91 0.33 0.04
H 2.60 1.33 -1.81
H 2.15 -0.36 -1.82
H 0.09 0.91 -1.94
H 0.59 1.97 -0.62

### CP(C)[C@@H]1CCC=C[C@H]1C1CCC1, C12H21P

Rotational constants (GHz): 0.974, 0.513, 0.403

34
C12H21P
C -0.62 3.37 1.01
P -1.44 1.88 0.31
C -1.99 1.13 1.90
C 0.07 0.83 0.00
C 0.97 1.45 -1.07
C 0.27 1.54 -2.42
C -0.41 0.25 -2.76
C -0.67 -0.70 -1.85
C -0.33 -0.60 -0.39
C 0.76 -1.60 -0.03
C 1.06 -1.86 1.47
C 1.27 -3.35 1.13
C 0.46 -3.11 -0.17
H 0.15 3.10 1.74
H -1.37 3.99 1.49
H -0.16 3.96 0.22
H -1.16 1.00 2.60
H -2.73 1.79 2.35
H -2.47 0.17 1.72
H 0.62 0.79 0.95
H 1.86 0.82 -1.18
H 1.33 2.43 -0.75
H -0.47 2.34 -2.40
H 0.99 1.79 -3.20
H -0.72 0.09 -3.78
H -1.16 -1.62 -2.17
H -1.22 -0.90 0.18
H 1.68 -1.36 -0.56
H 0.16 -1.71 2.07
H 1.89 -1.32 1.93
H 0.90 -4.09 1.83
H 2.31 -3.56 0.90
H -0.61 -3.30 -0.00
H 0.77 -3.62 -1.07

### CP(C)[C@@H]1CCC=C[C@@H]1C=O, C9H15OP

Rotational constants (GHz): 1.224, 0.828, 0.565

26
C9H15OP
C 2.51 -1.21 -0.34
P 1.78 0.28 0.43
C 2.38 1.54 -0.77
C 0.03 0.11 -0.17
C -0.81 1.33 0.22
C -2.21 1.25 -0.36
C -2.82 -0.11 -0.16
C -2.10 -1.19 0.17
C -0.61 -1.18 0.36
C -0.34 -1.41 1.84
O 0.07 -2.45 2.29
H 2.23 -1.32 -1.39
H 3.60 -1.14 -0.27
H 2.21 -2.10 0.21
H 3.46 1.60 -0.70
H 1.97 2.52 -0.53
H 2.11 1.28 -1.80
H 0.04 0.04 -1.26
H -0.32 2.25 -0.11
H -0.87 1.39 1.31
H -2.86 2.00 0.09
H -2.19 1.47 -1.43
H -3.89 -0.21 -0.30
H -2.60 -2.14 0.31
H -0.18 -2.05 -0.15
H -0.57 -0.56 2.50

### CP(C)[C@@H]1CCC=C[C@H]1CN, C9H18NP

Rotational constants (GHz): 1.255, 0.736, 0.586

29
C9H18NP
C 2.87 0.79 0.83
P 1.94 -0.02 -0.53
C 2.30 -1.78 -0.13
C 0.20 0.16 0.09
C -0.12 -0.56 1.40
C -1.51 -0.19 1.89
C -2.53 -0.37 0.80
C -2.19 -0.43 -0.49
C -0.79 -0.23 -1.01
C -0.83 0.81 -2.14
N -1.27 2.11 -1.64
H 2.64 1.85 0.85
H 3.94 0.68 0.64
H 2.66 0.36 1.81
H 3.33 -1.99 -0.42
H 2.18 -2.01 0.93
H 1.65 -2.43 -0.72
H 0.08 1.24 0.26
H 0.62 -0.33 2.16
H -0.09 -1.64 1.23
H -1.52 0.85 2.25
H -1.79 -0.81 2.75
H -3.57 -0.47 1.08
H -2.96 -0.60 -1.23
H -0.47 -1.17 -1.48
H -1.47 0.42 -2.94
H 0.17 0.93 -2.55
H -2.24 2.05 -1.33
H -1.23 2.80 -2.37

### CP(C)[C@@H]1CCC=C[C@H]1N, C8H16NP

Rotational constants (GHz): 1.708, 0.830, 0.677

26
C8H16NP
C 2.05 -0.56 -1.60
P 0.28 -1.07 -1.56
C -0.37 0.01 -2.89
C -0.34 -0.19 -0.06
C 0.21 1.22 0.18
C -0.56 1.91 1.31
C -0.71 1.00 2.49
C -0.48 -0.31 2.44
C -0.12 -1.06 1.19
N -0.86 -2.32 1.20
H 2.18 0.52 -1.62
H 2.57 -0.96 -0.73
H 2.51 -0.98 -2.49
H 0.01 -0.34 -3.85
H -1.46 -0.06 -2.92
H -0.09 1.06 -2.77
H -1.43 -0.12 -0.21
H 1.26 1.14 0.47
H 0.17 1.82 -0.72
H -1.55 2.22 0.95
H -0.05 2.82 1.61
H -1.02 1.45 3.43
H -0.59 -0.92 3.34
H 0.94 -1.33 1.24
H -1.85 -2.13 1.22
H -0.68 -2.82 0.33

### CP(C)[C@@H]1CCC=C[C@H]1O, C8H15OP

Rotational constants (GHz): 1.731, 0.832, 0.679

25
C8H15OP
C -0.03 0.84 2.47
P -1.27 -0.04 1.43
C -1.03 -1.75 2.04
C -0.40 -0.13 -0.21
C 1.11 -0.34 -0.19
C 1.62 -0.62 -1.60
C 1.02 0.32 -2.61
C -0.02 1.11 -2.34
C -0.74 1.11 -1.03
O -2.12 1.21 -1.32
H -0.42 0.93 3.48
H 0.93 0.33 2.50
H 0.12 1.86 2.09
H -1.39 -1.81 3.07
H -1.61 -2.44 1.43
H 0.02 -2.06 2.03
H -0.88 -0.98 -0.73
H 1.39 -1.16 0.48
H 1.59 0.56 0.18
H 1.38 -1.65 -1.89
H 2.71 -0.55 -1.63
H 1.47 0.35 -3.59
H -0.41 1.78 -3.10
H -0.43 2.01 -0.46
H -2.60 1.13 -0.48